## Conformers of CC(=O)[C@H]1C[C@@H]2[C@H](C(F)(F)F)CCN[C@@]23CCN[C@@H]13 (computed, isolated molecules, atoms numbered as in the SMILES, hydrogens last, ±0.1 kcal/mol)

conformer: shape, relative energy (kcal/mol)
1: C1-C2-C4-C5 157°; C6-C7-C8-F9 51°; C5 on C6 axial; C8 on C7 equatorial; C16 on C15 axial; C19 on C15 equatorial, 0.00
2: C1-C2-C4-C5 -7°; C6-C7-C8-F9 -71°; C5 on C6 axial; C8 on C7 equatorial; C16 on C15 axial; C19 on C15 equatorial, 0.37
3: C1-C2-C4-C5 102°; C6-C7-C8-F9 50°; C5 on C6 axial; C8 on C7 equatorial; C16 on C15 axial; C19 on C15 equatorial; hydrogen bond N18-H···O3 2.05 Å, 0.84